**Computed electron affinities of radicals (gas phase, 298.15 K, ±3 kJ/mol)**

radical: anion; electron affinity (kJ/mol)
CSC([N]C(=O)c1ccccc1)[N+](=O)[O-]: CSC([N-]C(=O)c1ccccc1)[N+](=O)[O-]; 370.3